## Computed bonds broken and formed (gas phase, 298.15 K, bond dissociation enthalpies in kJ/mol, ±3 kJ/mol)

CNC(=O)Cc1ccc(C(F)(F)F)cc1 + chlorine (ClCl) → CNCl + O=C(Cl)Cc1ccc(C(F)(F)F)cc1
Broken: N-C in CNC(=O)Cc1ccc(C(F)(F)F)cc1 408.9, Cl-Cl in chlorine (ClCl) 242.0
Formed: N-Cl in CNCl 248.8, C-Cl in O=C(Cl)Cc1ccc(C(F)(F)F)cc1 350.8
ΔH = 650.9 - 599.6 = 51.3 kJ/mol